Effects of one substituent, calculated (isolated molecules, 298.15 K, from a machine-learned potential, ±2 kJ/mol)

Bond dissociation enthalpy

| substituent | molecule | product | bond dissociation enthalpy (kJ/mol) |
| --- | --- | --- | --- |
| methoxycarbonyl | COC(=O)c1ccccc1C(C)C | COC(=O)c1[c]cccc1C(C)C + [H] | 472 |
| phenyl | CC(C)c1ccccc1-c1ccccc1 | CC(C)c1ccc[c]c1-c1ccccc1 + [H] | 471 |
| amino | CC(C)c1ccccc1N | CC(C)c1ccc[c]c1N + [H] | 472 |
| bromo | CC(C)c1ccccc1Br | CC(C)c1ccc[c]c1Br + [H] | 475 |
| methyl | Cc1ccccc1C(C)C | Cc1[c]cccc1C(C)C + [H] | 469 |

| substituent | molecule | product | bond dissociation enthalpy (kJ/mol) |
| --- | --- | --- | --- |
| amino | NCC(O)CCc1ccccc1 | NC[CH]CCc1ccccc1 + [OH] | 418 |
| carbamoyl | NC(=O)CC(O)CCc1ccccc1 | NC(=O)C[CH]CCc1ccccc1 + [OH] | 410 |
| isopropyl | CC(C)CC(O)CCc1ccccc1 | CC(C)C[CH]CCc1ccccc1 + [OH] | 396 |
| aminomethyl | NCCC(O)CCc1ccccc1 | NCC[CH]CCc1ccccc1 + [OH] | 412 |
| carboxy | O=C(O)CC(O)CCc1ccccc1 | O=C(O)C[CH]CCc1ccccc1 + [OH] | 414 |

Deprotonation enthalpy

| substituent | molecule | product | deprotonation enthalpy (kJ/mol) |
| --- | --- | --- | --- |
| 2-thienyl | CS(=O)(=O)CPc1cccs1 | CS(=O)(=O)[CH-]Pc1cccs1 | 1454 |
| 2-hydroxyethyl | CS(=O)(=O)CPCCO | CS(=O)(=O)[CH-]PCCO | 1465 |
| phenoxy | CS(=O)(=O)CPOc1ccccc1 | CS(=O)(=O)[CH-]POc1ccccc1 | 1421 |
| H | CS(=O)(=O)CP | CS(=O)(=O)[CH-]P | 1478 |
| dimethylphosphino | CP(C)PCS(C)(=O)=O | CP(C)P[CH-]S(C)(=O)=O | 1455 |